# Bond strengths (computed, isolated molecules, 298.15 K, from a machine-learned potential, ±2 kJ/mol)

## [N-]=[N+]=NC(=O)CCCO

bond	radicals formed	bond dissociation enthalpy (kJ/mol)
C-N	[N]=[N+]=[N-] + O=[C]CCCO	328.4
C-C	[N-]=[N+]=N[C]=O + [CH2]CCO	381.3
C-C	[CH2]C(=O)N=[N+]=[N-] + [CH2]CO	360.1
C-C	[CH2]CC(=O)N=[N+]=[N-] + [CH2]O	364.8
C-O	[CH2]CCC(=O)N=[N+]=[N-] + [OH] (hydroxyl radical)	397.9
C-H	[N-]=[N+]=NC(=O)[CH]CCO + [H] (hydrogen atom)	389.6
C-H	[N-]=[N+]=NC(=O)C[CH]CO + [H] (hydrogen atom)	414.4
C-H	[N-]=[N+]=NC(=O)CC[CH]O + [H] (hydrogen atom)	398.2
O-H	[N-]=[N+]=NC(=O)CCC[O] + [H] (hydrogen atom)	438.1

## [N-]=[N+]=NC(=O)CCF

bond	radicals formed	bond dissociation enthalpy (kJ/mol)
C-N	[N]=[N+]=[N-] + O=[C]CCF	329.2
C-C	[N-]=[N+]=N[C]=O + [CH2]CF	376.0
C-C	[CH2]C(=O)N=[N+]=[N-] + [CH2]F	361.8
C-F	[CH2]CC(=O)N=[N+]=[N-] + [F] (fluorine atom)	467.6
C-H	[N-]=[N+]=NC(=O)[CH]CF + [H] (hydrogen atom)	395.6
C-H	[N-]=[N+]=NC(=O)C[CH]F + [H] (hydrogen atom)	419.9